# Computed reaction energies (gas phase, 298.15 K, ±0.03 eV)

reaction: heat of reaction (eV), Gibbs energy of reaction (eV)
- O=S(=O)(CCl)C1CCC1 + Cl ⇌ CS(=O)(=O)C1CCC1 + ClCl: 1.008, 0.981
- CCC(C)S(C)(=O)=O ⇌ CS(=O)(=O)C1CCC1 + [H][H]: 1.502, 1.180
- CS(=O)(=O)C1(Cl)CCC1 + Cl ⇌ CS(=O)(=O)C1CCC1 + ClCl: 1.248, 1.202
- CCCCS(C)(=O)=O ⇌ CS(=O)(=O)C1CCC1 + [H][H]: 1.444, 1.145
- ClCCC1CCCCC1 ⇌ C=CC1CCCCC1 + Cl: 0.644, 0.173
- CC(Cl)C1CCCCC1 ⇌ C=CC1CCCCC1 + Cl: 0.750, 0.271
- C1=CCC(C2CCCCC2)CC1 ⇌ C=CC1CCCCC1 + C=CC=C: 1.645, 0.991
- OCCC1CCCCC1 ⇌ C=CC1CCCCC1 + O: 0.343, -0.141
- BrCCC1CCCCC1 ⇌ C=CC1CCCCC1 + Br: 0.743, 0.267
- C=CC1CCCC(Cl)C1 + Cl ⇌ C=CC1CCCCC1 + ClCl: 1.402, 1.380
- C=C + CC1CCCCC1 ⇌ C=CC1CCCCC1 + C: -0.208, -0.180
- CC(O)C1CCCCC1 ⇌ C=CC1CCCCC1 + O: 0.421, -0.079
- Clc1cc(C2CO2)ncn1 + Cl ⇌ c1cc(C2CO2)ncn1 + ClCl: 1.326, 1.305
- ClC1OC1c1ccncn1 + Cl ⇌ c1cc(C2CO2)ncn1 + ClCl: 1.289, 1.269
- O=[N+]([O-])c1cncnc1C1CO1 + O ⇌ c1cc(C2CO2)ncn1 + O[N+](=O)[O-]: 0.929, 0.864
- O=[N+]([O-])c1nccc(C2CO2)n1 + O ⇌ c1cc(C2CO2)ncn1 + O[N+](=O)[O-]: 1.077, 1.026
- OCC(O)c1ccncn1 ⇌ c1cc(C2CO2)ncn1 + O: 1.023, 0.551
- Clc1cncnc1C1CO1 + Cl ⇌ c1cc(C2CO2)ncn1 + ClCl: 1.092, 1.070
- ClC1(c2ccncn2)CO1 + Cl ⇌ c1cc(C2CO2)ncn1 + ClCl: 1.171, 1.145
- COc1cc(Cl)cnc1S + Cl ⇌ COc1cccnc1S + ClCl: 1.227, 1.208
- Sc1ncccc1OCCl + Cl ⇌ COc1cccnc1S + ClCl: 1.142, 1.130
- COc1ccc(Cl)nc1S + Cl ⇌ COc1cccnc1S + ClCl: 1.297, 1.279
- COc1ccc([N+](=O)[O-])nc1S + O ⇌ COc1cccnc1S + O[N+](=O)[O-]: 1.271, 1.212
- COc1cc([N+](=O)[O-])cnc1S + O ⇌ COc1cccnc1S + O[N+](=O)[O-]: 1.270, 1.210